**Bond dissociation enthalpy by substituent (calculated, isolated molecules, 298.15 K, ±0.5 kcal/mol)**

| substituent | molecule | product | bond dissociation enthalpy (kcal/mol) |
| --- | --- | --- | --- |
| 4-methoxyphenyl | COc1ccc(CC(=O)C(=O)CC(N)=O)cc1 | [CH2]c1ccc(OC)cc1 + NC(=O)CC(=O)[C]=O | 70.5 |
| amino | NCC(=O)C(=O)CC(N)=O | [CH2]N + NC(=O)CC(=O)[C]=O | 76.0 |
| acetoxy | CC(=O)OCC(=O)C(=O)CC(N)=O | [CH2]OC(C)=O + NC(=O)CC(=O)[C]=O | 80.1 |
| difluoromethyl | NC(=O)CC(=O)C(=O)CC(F)F | NC(=O)CC(=O)[C]=O + [CH2]C(F)F | 83.5 |
| H | CC(=O)C(=O)CC(N)=O | [CH3] + NC(=O)CC(=O)[C]=O | 83.6 |
| 2-hydroxyethyl | NC(=O)CC(=O)C(=O)CCCO | NC(=O)CC(=O)[C]=O + [CH2]CCO | 88.1 |

| substituent | molecule | product | bond dissociation enthalpy (kcal/mol) |
| --- | --- | --- | --- |
| amino | NC1CN1 | NC1[CH]N1 + [H] | 103.5 |
| hydroxy | OC1CN1 | OC1[CH]N1 + [H] | 103.8 |
| mercapto | SC1CN1 | SC1[CH]N1 + [H] | 104.6 |
| propynyl | CC#CC1CN1 | CC#CC1[CH]N1 + [H] | 104.6 |
| ethynyl | C#CC1CN1 | C#CC1[CH]N1 + [H] | 104.8 |
| vinyl | C=CC1CN1 | C=CC1[CH]N1 + [H] | 104.8 |
| dimethylphosphino | CP(C)C1CN1 | CP(C)C1[CH]N1 + [H] | 104.8 |
| formyl | O=CC1CN1 | O=CC1[CH]N1 + [H] | 104.9 |
| methoxy | COC1CN1 | COC1[CH]N1 + [H] | 104.9 |
| difluoromethyl | FC(F)C1CN1 | FC(F)C1[CH]N1 + [H] | 105.0 |
| 4-methoxyphenyl | COc1ccc(C2CN2)cc1 | COc1ccc(C2[CH]N2)cc1 + [H] | 105.3 |
| cyclopropyl | C1CC1C1CN1 | [CH]1NC1C1CC1 + [H] | 105.4 |

| substituent | molecule | product | bond dissociation enthalpy (kcal/mol) |
| --- | --- | --- | --- |
| H | CC(=O)N(C)CC1CCC1 | [CH2]N(CC1CCC1)C(C)=O + [H] | 91.4 |
| chloromethyl | CN(CC1CCC1)C(=O)CCCl | [CH2]N(CC1CCC1)C(=O)CCCl + [H] | 91.8 |
| 4-methoxyphenyl | COc1ccc(CC(=O)N(C)CC2CCC2)cc1 | [CH2]N(CC1CCC1)C(=O)Cc1ccc(OC)cc1 + [H] | 92.1 |
| propynyl | CC#CCC(=O)N(C)CC1CCC1 | [CH2]N(CC1CCC1)C(=O)CC#CC + [H] | 92.4 |
| acetamido | CC(=O)NCC(=O)N(C)CC1CCC1 | [CH2]N(CC1CCC1)C(=O)CNC(C)=O + [H] | 92.5 |
| 2-thienyl | CN(CC1CCC1)C(=O)Cc1cccs1 | [CH2]N(CC1CCC1)C(=O)Cc1cccs1 + [H] | 92.8 |
| nitro | CN(CC1CCC1)C(=O)C[N+](=O)[O-] | [CH2]N(CC1CCC1)C(=O)C[N+](=O)[O-] + [H] | 93.5 |
| methylsulfonyl | CN(CC1CCC1)C(=O)CS(C)(=O)=O | [CH2]N(CC1CCC1)C(=O)CS(C)(=O)=O + [H] | 93.5 |